**Acidities (calculated, gas phase, 298.15 K, machine-learned potential, ±0.6 kcal/mol)**

CC(C)c1cccc(C(=O)NCF)c1:

ion formed,atom,deprotonation enthalpy (kcal/mol)
CC(C)c1cccc(C(=O)[N-]CF)c1,N,345.9

COC(=O)C1CCN(NC(C)=O)CC1:

ion formed,atom,deprotonation enthalpy (kcal/mol)
COC(=O)C1CCN([N-]C(C)=O)CC1,N,352.5
COC(=O)[C-]1CCN(NC(C)=O)CC1,C,361.7
[CH2-]C(=O)NN1CCC(C(=O)OC)CC1,C,371.9

C#CCc1cccc(C#C)c1:

ion formed,atom,deprotonation enthalpy (kcal/mol)
[C-]#Cc1cccc(CC#C)c1,C,369.1
[C-]#CCc1cccc(C#C)c1,C,372.6

OC1CN(C2CC2)CCO1:

ion formed,atom,deprotonation enthalpy (kcal/mol)
[O-]C1CN(C2CC2)CCO1,O,365.0

O=CC1CCCCC1Cc1ccccc1:

ion formed,atom,deprotonation enthalpy (kcal/mol)
O=C[C-]1CCCCC1Cc1ccccc1,C,358.8